# Calculated conformers (gas phase, atoms numbered as in the SMILES, hydrogens last, from a machine-learned potential, ±0.004 eV)

## COB(OC(F)(F)F)n1ncnn1

conformer	shape	relative energy (eV)
1	C1-O2-B3-O4 -179°; O2-B3-O4-C5 1°; B3-O4-C5-F6 -60°; O2-B3-N9-N10 -178°	0.000
2	C1-O2-B3-O4 -171°; O2-B3-O4-C5 -160°; B3-O4-C5-F6 152°; O2-B3-N9-N10 -154°	0.139

## O=S(=O)(c1cncc([C@H](O)C2CCCCC2)n1)c1nccnn1

conformer	shape	relative energy (eV)
1	O1-S2-C4-C5 -7°; C7-C8-C9-O10 -131°; C8-C9-O10-H27 -46°; C8-C9-C11-C12 180°; O1-S2-C18-N19 93°; C9 on C11 equatorial	0.000
2	O1-S2-C4-C5 5°; C7-C8-C9-O10 -166°; C8-C9-O10-H27 -20°; C8-C9-C11-C12 -175°; O1-S2-C18-N19 -100°; C9 on C11 equatorial; hydrogen bond O10-H···N17 2.04 Å	0.008
3	O1-S2-C4-C5 9°; C7-C8-C9-O10 4°; C8-C9-O10-H27 176°; C8-C9-C11-C12 -176°; O1-S2-C18-N19 -96°; C9 on C11 equatorial	0.012
4	O1-S2-C4-C5 4°; C7-C8-C9-O10 -141°; C8-C9-O10-H27 -41°; C8-C9-C11-C12 -58°; O1-S2-C18-N19 -95°; C9 on C11 equatorial; hydrogen bond O10-H···N17 2.21 Å	0.027

## O[C@H]1CCC[C@H](Br)C1

conformer	shape	relative energy (eV)
1	H9-O1-C2-C3 61°; O1 on C2 axial; Br7 on C6 equatorial	0.000
2	H9-O1-C2-C3 176°; O1 on C2 axial; Br7 on C6 equatorial	0.000
3	H9-O1-C2-C3 -59°; O1 on C2 equatorial; Br7 on C6 axial	0.033
4	H9-O1-C2-C3 51°	0.280
5	H9-O1-C2-C3 -55°	0.316

## O[C@H]1CCC[C@@H](Br)C1

conformer	shape	relative energy (eV)
1	H9-O1-C2-C3 180°; O1 on C2 equatorial; Br7 on C6 equatorial	0.000
2	H9-O1-C2-C3 57°; O1 on C2 equatorial; Br7 on C6 equatorial	0.005
3	H9-O1-C2-C3 -81°; O1 on C2 axial; Br7 on C6 axial	0.037
4	H9-O1-C2-C3 59°	0.271
5	H9-O1-C2-C3 180°	0.314

## C=C(CC#N)CO/C=C\Cl

conformer	shape	relative energy (eV)
1	C1-C2-C3-C4 0°; C1-C2-C6-O7 129°; C2-C6-O7-C8 -68°; C6-O7-C8-C9 152°	0.000
2	C1-C2-C3-C4 -119°; C1-C2-C6-O7 -127°; C2-C6-O7-C8 69°; C6-O7-C8-C9 -148°	0.029
3	C1-C2-C3-C4 1°; C1-C2-C6-O7 129°; C2-C6-O7-C8 -179°; C6-O7-C8-C9 -165°	0.041
4	C1-C2-C3-C4 -123°; C1-C2-C6-O7 -128°; C2-C6-O7-C8 -166°; C6-O7-C8-C9 -170°	0.043
5	C1-C2-C3-C4 -123°; C1-C2-C6-O7 -1°; C2-C6-O7-C8 177°; C6-O7-C8-C9 174°	0.087

## NCC1=CCC[C@H]1CCl

conformer	shape	relative energy (eV)
1	H10-N1-C2-C3 -67°; N1-C2-C3-C4 125°; C6-C7-C8-Cl9 62°	0.000
2	H10-N1-C2-C3 65°; N1-C2-C3-C4 -111°; C6-C7-C8-Cl9 -63°	0.042
3	H10-N1-C2-C3 64°; N1-C2-C3-C4 117°; C6-C7-C8-Cl9 -71°	0.058
4	H10-N1-C2-C3 57°; N1-C2-C3-C4 2°; C6-C7-C8-Cl9 -63°	0.060
5	H10-N1-C2-C3 -179°; N1-C2-C3-C4 5°; C6-C7-C8-Cl9 -64°	0.067